**Conformers (computed, gas phase, atoms numbered as in the SMILES, hydrogens last, from a machine-learned potential, ±0.1 kcal/mol)**

COC(=O)COC(=N)CS(C)(=O)=O:

| conformer | shape | ΔE (kcal/mol) |
| --- | --- | --- |
| 1 | C1-O2-C3-O4 1°; O2-C3-C5-O6 170°; C3-C5-O6-C7 -71°; C5-O6-C7-N8 -4°; O6-C7-C9-S10 -127°; hydrogen bond N8-H···O13 2.28 Å | 0.00 |
| 2 | C1-O2-C3-O4 0°; O2-C3-C5-O6 173°; C3-C5-O6-C7 -73°; C5-O6-C7-N8 -2°; O6-C7-C9-S10 -65° | 3.07 |
| 3 | C1-O2-C3-O4 0°; O2-C3-C5-O6 -171°; C3-C5-O6-C7 73°; C5-O6-C7-N8 5°; O6-C7-C9-S10 -73° | 3.21 |
| 4 | C1-O2-C3-O4 0°; O2-C3-C5-O6 -172°; C3-C5-O6-C7 73°; C5-O6-C7-N8 2°; O6-C7-C9-S10 -89° | 4.61 |
| 5 | C1-O2-C3-O4 4°; O2-C3-C5-O6 17°; C3-C5-O6-C7 71°; C5-O6-C7-N8 0°; O6-C7-C9-S10 -131°; hydrogen bond N8-H···O12 2.29 Å | 5.09 |

COC(=O)COC(=N)CSC:

| conformer | shape | ΔE (kcal/mol) |
| --- | --- | --- |
| 1 | C1-O2-C3-O4 1°; O2-C3-C5-O6 172°; C3-C5-O6-C7 -70°; C5-O6-C7-N8 -6°; O6-C7-C9-S10 -157° | 0.00 |
| 2 | C1-O2-C3-O4 1°; O2-C3-C5-O6 172°; C3-C5-O6-C7 -71°; C5-O6-C7-N8 -6°; O6-C7-C9-S10 -154° | 0.01 |
| 3 | C1-O2-C3-O4 -3°; O2-C3-C5-O6 -15°; C3-C5-O6-C7 -70°; C5-O6-C7-N8 -2°; O6-C7-C9-S10 -158° | 1.10 |
| 4 | C1-O2-C3-O4 1°; O2-C3-C5-O6 -171°; C3-C5-O6-C7 -177°; C5-O6-C7-N8 2°; O6-C7-C9-S10 -165° | 2.35 |
| 5 | C1-O2-C3-O4 1°; O2-C3-C5-O6 -177°; C3-C5-O6-C7 -175°; C5-O6-C7-N8 -2°; O6-C7-C9-S10 168° | 2.35 |

COC(=O)COC(=N)C[Si](C)(C)C:

| conformer | shape | ΔE (kcal/mol) |
| --- | --- | --- |
| 1 | C1-O2-C3-O4 0°; O2-C3-C5-O6 169°; C3-C5-O6-C7 -72°; C5-O6-C7-N8 -4°; O6-C7-C9-Si10 -81° | 0.00 |
| 2 | C1-O2-C3-O4 -4°; O2-C3-C5-O6 -20°; C3-C5-O6-C7 -69°; C5-O6-C7-N8 -1°; O6-C7-C9-Si10 -82° | 1.00 |
| 3 | C1-O2-C3-O4 -1°; O2-C3-C5-O6 -169°; C3-C5-O6-C7 73°; C5-O6-C7-N8 4°; O6-C7-C9-Si10 -86° | 1.96 |
| 4 | C1-O2-C3-O4 -4°; O2-C3-C5-O6 -18°; C3-C5-O6-C7 -70°; C5-O6-C7-N8 -1°; O6-C7-C9-Si10 80° | 2.57 |

COC(=O)COC(=N)Cc1ccc(C#N)cc1:

| conformer | shape | ΔE (kcal/mol) |
| --- | --- | --- |
| 1 | C1-O2-C3-O4 -1°; O2-C3-C5-O6 -170°; C3-C5-O6-C7 71°; C5-O6-C7-N8 7°; O6-C7-C9-C10 -180° | 0.00 |
| 2 | C1-O2-C3-O4 -3°; O2-C3-C5-O6 -10°; C3-C5-O6-C7 -72°; C5-O6-C7-N8 -10°; O6-C7-C9-C10 -78° | 1.22 |
| 3 | C1-O2-C3-O4 1°; O2-C3-C5-O6 -175°; C3-C5-O6-C7 -177°; C5-O6-C7-N8 0°; O6-C7-C9-C10 -177° | 2.12 |
| 4 | C1-O2-C3-O4 -2°; O2-C3-C5-O6 -27°; C3-C5-O6-C7 -65°; C5-O6-C7-N8 -11°; O6-C7-C9-C10 -79° | 3.39 |
| 5 | C1-O2-C3-O4 -1°; O2-C3-C5-O6 180°; C3-C5-O6-C7 -74°; C5-O6-C7-N8 -4°; O6-C7-C9-C10 -65° | 4.18 |

COC(=O)COC(=N)Cc1ccc(OC)cc1:

| conformer | shape | ΔE (kcal/mol) |
| --- | --- | --- |
| 1 | C1-O2-C3-O4 1°; O2-C3-C5-O6 167°; C3-C5-O6-C7 -70°; C5-O6-C7-N8 -1°; O6-C7-C9-C10 -62° | 0.00 |
| 2 | C1-O2-C3-O4 0°; O2-C3-C5-O6 176°; C3-C5-O6-C7 179°; C5-O6-C7-N8 0°; O6-C7-C9-C10 -180° | 0.35 |
| 3 | C1-O2-C3-O4 -4°; O2-C3-C5-O6 -19°; C3-C5-O6-C7 -70°; C5-O6-C7-N8 3°; O6-C7-C9-C10 74° | 0.97 |

COC(=O)COC(=N)Cc1ccco1:

| conformer | shape | ΔE (kcal/mol) |
| --- | --- | --- |
| 1 | C1-O2-C3-O4 -1°; O2-C3-C5-O6 -173°; C3-C5-O6-C7 72°; C5-O6-C7-N8 8°; O6-C7-C9-C10 -168° | 0.00 |
| 2 | C1-O2-C3-O4 -4°; O2-C3-C5-O6 -17°; C3-C5-O6-C7 -70°; C5-O6-C7-N8 -2°; O6-C7-C9-C10 169° | 0.81 |
| 3 | C1-O2-C3-O4 -4°; O2-C3-C5-O6 -16°; C3-C5-O6-C7 -70°; C5-O6-C7-N8 -2°; O6-C7-C9-C10 -175° | 0.85 |
| 4 | C1-O2-C3-O4 -3°; O2-C3-C5-O6 -13°; C3-C5-O6-C7 -70°; C5-O6-C7-N8 -9°; O6-C7-C9-C10 -81° | 1.71 |
| 5 | C1-O2-C3-O4 -1°; O2-C3-C5-O6 -169°; C3-C5-O6-C7 72°; C5-O6-C7-N8 2°; O6-C7-C9-C10 -82° | 1.72 |